Electron affinities of radicals, calculated (gas phase, 298.15 K, from a machine-learned potential, ±2 kJ/mol)

{"radical": "COCN=CC[S]", "anion": "COCN=CC[S-]", "electron_affinity_kj_per_mol": 229}
{"radical": "C1=CC2=C([N]1)SCCC2", "anion": "c1cc2c([n-]1)SCCC2", "electron_affinity_kj_per_mol": 188}
{"radical": "CSc1cccc2ccc(C[O])cc12", "anion": "CSc1cccc2ccc(C[O-])cc12", "electron_affinity_kj_per_mol": 224}
{"radical": "CB[NH]", "anion": "CB[NH-]", "electron_affinity_kj_per_mol": 201}
{"radical": "O=[N+]([O-])c1ccc(C2=N[N]C=C2)cc1", "anion": "O=[N+]([O-])c1ccc(-c2cc[n-]n2)cc1", "electron_affinity_kj_per_mol": 341}